# Heats of reaction, calculated (isolated molecules, 298.15 K, ±2 to 5 kJ/mol)

| reaction | type | reaction enthalpy (kJ/mol) | ΔG (kJ/mol) |
| --- | --- | --- | --- |
| COC(=O)C1CCC(Cl)(C(C)(C)C)C1 + Cl = COC(=O)C1CCC(C(C)(C)C)C1 + ClCl | reverse of the chlorination of a saturated carbon | 136 | 133 |
| CC + COC(=O)C1CCC(C(C)C)C1 = COC(=O)C1CCC(C(C)(C)C)C1 + C | reverse of the exchange of groups with methane | -17 | -10 |
| CC(C)(C)C1CCC(C(=O)O)C1 + CO = COC(=O)C1CCC(C(C)(C)C)C1 + O | reverse of the hydrolysis of the C(=O)-O bond | -21 | -15 |
| COC(=O)C1CC(C(C)(C)C)CC1Cl + Cl = COC(=O)C1CCC(C(C)(C)C)C1 + ClCl | reverse of the chlorination of a saturated carbon | 130 | 128 |
| COC(=O)C1CCC(C)C1 + O=C=O = COC(=O)C1CCC(CC(=O)O)C1 | reverse of the loss of carbon dioxide | 26 | 72 |
| CCC1CCC(C(=O)OC)C1 + O=CO = COC(=O)C1CCC(CC(=O)O)C1 + C | reverse of the exchange of groups with methane | -43 | -34 |
| CC(=O)O + COC(=O)C1CCC(C)C1 = COC(=O)C1CCC(CC(=O)O)C1 + C | reverse of the exchange of groups with methane | -12 | 0 |
| COC(=O)C1CC(Cl)C(CC(=O)O)C1 + Cl = COC(=O)C1CCC(CC(=O)O)C1 + ClCl | reverse of the chlorination of a saturated carbon | 132 | 128 |
| COC(=O)CC1CCC(C(=O)OC)C1 + O = COC(=O)C1CCC(CC(=O)O)C1 + CO | reverse of the esterification with methanol | 20 | 14 |
| CNC(=O)CC1CCC(C(=O)OC)C1 + O = COC(=O)C1CCC(CC(=O)O)C1 + CN | reverse of the condensation of the acid with methylamine | 27 | 24 |
| CO + O=C(O)CC1CCC(C(=O)O)C1 = COC(=O)C1CCC(CC(=O)O)C1 + O | reverse of the hydrolysis of the C(=O)-O bond | -20 | -15 |
| COC(=O)C1CCC(Cl)(CC(=O)O)C1 + Cl = COC(=O)C1CCC(CC(=O)O)C1 + ClCl | reverse of the chlorination of a saturated carbon | 133 | 128 |
| CC1CCC(CN)C1 + COC=O = COC(=O)C1CCC(CN)C1 + C | reverse of the exchange of groups with methane | -39 | -27 |
| CO + NCC1CCC(C(=O)O)C1 = COC(=O)C1CCC(CN)C1 + O | reverse of the hydrolysis of the C(=O)-O bond | -19 | -18 |
| NCC1CCC(C(=O)OCCl)C1 + Cl = COC(=O)C1CCC(CN)C1 + ClCl | reverse of the chlorination of a saturated carbon | 121 | 120 |
| COC(=O)C1CC(Cl)C(CN)C1 + Cl = COC(=O)C1CCC(CN)C1 + ClCl | reverse of the chlorination of a saturated carbon | 136 | 135 |
| CN + COC(=O)C1CCC(C)C1 = COC(=O)C1CCC(CN)C1 + C | reverse of the exchange of groups with methane | -18 | -7 |
| CO + O=C(O)C1CCC(F)C1 = COC(=O)C1CCC(F)C1 + O | reverse of the hydrolysis of the C(=O)-O bond | -21 | -15 |
| O=C(OCCl)C1CCC(F)C1 + Cl = COC(=O)C1CCC(F)C1 + ClCl | reverse of the chlorination of a saturated carbon | 120 | 117 |
| CC1CCC(F)C1 + COC=O = COC(=O)C1CCC(F)C1 + C | reverse of the exchange of groups with methane | -40 | -30 |
| COC(=O)C1CCC(F)C1Cl + Cl = COC(=O)C1CCC(F)C1 + ClCl | reverse of the chlorination of a saturated carbon | 122 | 120 |
| CO + NC1CCC(C(=O)O)C1 = COC(=O)C1CCC(N)C1 + O | reverse of the hydrolysis of the C(=O)-O bond | -20 | -15 |
| COC(=O)C1CC(N)CC1Cl + Cl = COC(=O)C1CCC(N)C1 + ClCl | reverse of the chlorination of a saturated carbon | 129 | 124 |
| CC1CCC(N)C1 + COC=O = COC(=O)C1CCC(N)C1 + C | reverse of the exchange of groups with methane | -42 | -33 |
| COC(=O)C1(Cl)CCC(N)C1 + Cl = COC(=O)C1CCC(N)C1 + ClCl | reverse of the chlorination of a saturated carbon | 120 | 115 |
| COC(=O)C1CCC(OC(=O)CCl)C1 + Cl = COC(=O)C1CCC(OC(C)=O)C1 + ClCl | reverse of the chlorination of a saturated carbon | 99 | 95 |
| CC + COC(=O)C1CCC(OC=O)C1 = COC(=O)C1CCC(OC(C)=O)C1 + C | reverse of the exchange of groups with methane | -44 | -40 |
| CC(=O)O + COC(=O)C1CCC(O)C1 = COC(=O)C1CCC(OC(C)=O)C1 + O | reverse of the hydrolysis of the C(=O)-O bond | -12 | -5 |
| CC(=O)OC1CCC(C)C1 + COC=O = COC(=O)C1CCC(OC(C)=O)C1 + C | reverse of the exchange of groups with methane | -42 | -29 |
| CC(=O)OC1CCC(C(=O)OCCl)C1 + Cl = COC(=O)C1CCC(OC(C)=O)C1 + ClCl | reverse of the chlorination of a saturated carbon | 121 | 117 |
| CC(=O)OC1CCC(C(=O)O)C1 + CO = COC(=O)C1CCC(OC(C)=O)C1 + O | reverse of the hydrolysis of the C(=O)-O bond | -21 | -15 |
| CO + O=C(O)C1CCC([SiH3])C1 = COC(=O)C1CCC([SiH3])C1 + O | reverse of the hydrolysis of the C(=O)-O bond | -21 | -15 |
| COC(=O)C1CC([SiH3])CC1Cl + Cl = COC(=O)C1CCC([SiH3])C1 + ClCl | reverse of the chlorination of a saturated carbon | 129 | 126 |
| O=C(OCCl)C1CCC([SiH3])C1 + Cl = COC(=O)C1CCC([SiH3])C1 + ClCl | reverse of the chlorination of a saturated carbon | 112 | 110 |
| CC1CCC([SiH3])C1 + COC=O = COC(=O)C1CCC([SiH3])C1 + C | reverse of the exchange of groups with methane | -40 | -30 |
| COC(=O)C1CCC([Si](C)(C)C)C1Cl + Cl = COC(=O)C1CCC([Si](C)(C)C)C1 + ClCl | reverse of the chlorination of a saturated carbon | 131 | 127 |
| CO + C[Si](C)(C)C1CCC(C(=O)O)C1 = COC(=O)C1CCC([Si](C)(C)C)C1 + O | reverse of the hydrolysis of the C(=O)-O bond | -20 | -15 |
| COC(=O)C1CC(Cl)C([Si](C)(C)C)C1 + Cl = COC(=O)C1CCC([Si](C)(C)C)C1 + ClCl | reverse of the chlorination of a saturated carbon | 135 | 132 |
| CC1CCC([Si](C)(C)C)C1 + COC=O = COC(=O)C1CCC([Si](C)(C)C)C1 + C | reverse of the exchange of groups with methane | -41 | -29 |
| COC(=O)C1CCC(c2ccc([N+](=O)[O-])cc2Cl)C1 + Cl = COC(=O)C1CCC(c2ccc([N+](=O)[O-])cc2)C1 + ClCl | reverse of the chlorination of the aromatic ring | 117 | 114 |
| COC(=O)C1CCC(c2ccc([N+](=O)[O-])c([N+](=O)[O-])c2)C1 + O = COC(=O)C1CCC(c2ccc([N+](=O)[O-])cc2)C1 + O[N+](=O)[O-] | reverse of the nitration of the aromatic ring with nitric acid | 84 | 76 |
| CC1CCC(c2ccc([N+](=O)[O-])cc2)C1 + COC=O = COC(=O)C1CCC(c2ccc([N+](=O)[O-])cc2)C1 + C | reverse of the exchange of groups with methane | -44 | -31 |
| COC(=O)C1CCC(c2ccc([N+](=O)[O-])cc2)C1Cl + Cl = COC(=O)C1CCC(c2ccc([N+](=O)[O-])cc2)C1 + ClCl | reverse of the chlorination of a saturated carbon | 125 | 122 |
| COC(=O)C1(Cl)CCC(c2ccc([N+](=O)[O-])cc2)C1 + Cl = COC(=O)C1CCC(c2ccc([N+](=O)[O-])cc2)C1 + ClCl | reverse of the chlorination of a saturated carbon | 114 | 112 |
| CO + O=C(O)C1CCC(c2ccc([N+](=O)[O-])cc2)C1 = COC(=O)C1CCC(c2ccc([N+](=O)[O-])cc2)C1 + O | reverse of the hydrolysis of the C(=O)-O bond | -22 | -16 |
| COC(=O)C1CCC(c2ccc([N+](=O)[O-])cc2[N+](=O)[O-])C1 + O = COC(=O)C1CCC(c2ccc([N+](=O)[O-])cc2)C1 + O[N+](=O)[O-] | reverse of the nitration of the aromatic ring with nitric acid | 107 | 100 |
| COC(=O)C1CCC(c2ccc(N)cc2)C1 + 2 O = COC(=O)C1CCC(c2ccc([N+](=O)[O-])cc2)C1 + 3 [H][H] | reverse of the reduction of the nitro group with hydrogen | 451 | 438 |
| COC(=O)C1CCC(c2ccccc2Cl)C1 + Cl = COC(=O)C1CCC(c2ccccc2)C1 + ClCl | reverse of the chlorination of the aromatic ring | 121 | 119 |
| COC(=O)C1CCC(c2ccccc2)C1Cl + Cl = COC(=O)C1CCC(c2ccccc2)C1 + ClCl | reverse of the chlorination of a saturated carbon | 125 | 123 |
| COC(=O)C1CCC(c2cccc([N+](=O)[O-])c2)C1 + O = COC(=O)C1CCC(c2ccccc2)C1 + O[N+](=O)[O-] | reverse of the nitration of the aromatic ring with nitric acid | 132 | 125 |
| COC(=O)C1CCC(c2ccc(Cl)cc2)C1 + Cl = COC(=O)C1CCC(c2ccccc2)C1 + ClCl | reverse of the chlorination of the aromatic ring | 125 | 122 |
| COC(=O)C1CC(c2ccccc2)CC1Cl + Cl = COC(=O)C1CCC(c2ccccc2)C1 + ClCl | reverse of the chlorination of a saturated carbon | 129 | 126 |
| CO + O=C(O)C1CCC(c2ccccc2)C1 = COC(=O)C1CCC(c2ccccc2)C1 + O | reverse of the hydrolysis of the C(=O)-O bond | -21 | -15 |
| CC1CCC(c2ccccc2)C1 + COC=O = COC(=O)C1CCC(c2ccccc2)C1 + C | reverse of the exchange of groups with methane | -43 | -30 |
| COC(=O)C1CCC(c2ccc([N+](=O)[O-])cc2)C1 + O = COC(=O)C1CCC(c2ccccc2)C1 + O[N+](=O)[O-] | reverse of the nitration of the aromatic ring with nitric acid | 133 | 126 |
| CO + O=C(O)C1CCCC1 = COC(=O)C1CCCC1 + O | reverse of the hydrolysis of the C(=O)-O bond | -20 | -15 |
| CC1CCCC1 + COC=O = COC(=O)C1CCCC1 + C | reverse of the exchange of groups with methane | -40 | -30 |
| COC(=O)C1(Cl)CCCC1 + Cl = COC(=O)C1CCCC1 + ClCl | reverse of the chlorination of a saturated carbon | 121 | 119 |
| COC(=O)C1CCCC1Cl + Cl = COC(=O)C1CCCC1 + ClCl | reverse of the chlorination of a saturated carbon | 130 | 128 |
| ClCOC1CCC(Br)C1 + Cl = COC1CCC(Br)C1 + ClCl | reverse of the chlorination of a saturated carbon | 131 | 129 |
| COC1CC=CC1 + Br = COC1CCC(Br)C1 | reverse of the loss of hydrogen bromide | -71 | -24 |
| COC1C=CCC1 + Br = COC1CCC(Br)C1 | reverse of the loss of hydrogen bromide | -71 | -25 |
| COC1CCC(N)C1 + Br = COC1CCC(Br)C1 + N | reverse of the exchange of bromine for amino | -22 | -24 |
| COC1CCC(Cl)C1 + Br = COC1CCC(Br)C1 + Cl | reverse of the exchange of bromine for chlorine | -8 | -7 |
| COC1CC(Br)CC1Cl + Cl = COC1CCC(Br)C1 + ClCl | reverse of the chlorination of a saturated carbon | 125 | 123 |